Dissociation curves, calculated (gas phase, molecules kept rigid in the shapes that they have in contact, zero with the same shapes far apart, ±0.1 kcal/mol)

C=NC(=O)C[SiH3] and C=O, Si···O

distance (Å),energy (kcal/mol)
2.97,-3.7
3.17,-5.2
3.37,-5.5
3.57,-5.3
3.77,-4.8
4.07,-4.0
4.37,-3.2
4.87,-2.1
5.37,-1.4
6.37,-0.7
7.37,-0.3
9.37,-0.1

CO[C@@H]1CC1=O and O=c1cccc[nH]1, O···H

distance (Å),energy (kcal/mol)
1.50,-4.9
1.70,-9.8
1.90,-10.8
2.10,-10.3
2.30,-9.1
2.60,-7.3
2.90,-5.7
3.40,-3.7
3.90,-2.5
4.90,-1.3
5.90,-0.7
7.90,-0.3

N=CC(=O)O and NC=O, H···O

distance (Å),energy (kcal/mol)
1.25,-3.6
1.45,-15.4
1.65,-17.8
1.85,-16.6
2.05,-14.2
2.35,-10.5
2.65,-7.6
3.15,-4.4
3.65,-2.7
4.65,-1.2
5.65,-0.6
7.65,-0.2

C=C/C=C/C#N and CCl, H···Cl

distance (Å),energy (kcal/mol)
2.40,-2.2
2.60,-3.8
2.80,-4.1
3.00,-3.9
3.20,-3.5
3.50,-2.8
3.80,-2.2
4.30,-1.4
4.80,-0.9
5.80,-0.5
6.80,-0.3
8.80,-0.1

OBC[C@@H]1CO1 and CO, H···O

distance (Å),energy (kcal/mol)
1.41,-1.5
1.61,-6.6
1.81,-7.6
2.01,-7.1
2.21,-6.1
2.51,-4.5
2.81,-3.3
3.31,-2.0
3.81,-1.3
4.81,-0.6
5.81,-0.3
7.81,-0.2

C=CCC#CC and N#Cc1ccccc1, C···C

distance (Å),energy (kcal/mol)
2.99,-3.9
3.19,-5.7
3.39,-6.1
3.59,-5.9
3.79,-5.3
4.09,-4.3
4.39,-3.4
4.89,-2.3
5.39,-1.5
6.39,-0.6
7.39,-0.3
9.39,-0.1